**Vibrations of COCS[C@@H]1OO[C@]2([N+](=O)[O-])CCN[C@H]12, C7H12N2O5S (computed, gas phase, harmonic)**

Vibrational wavenumbers, cm⁻¹: 21, 32, 47, 72, 96, 117, 170, 192, 202, 232, 245, 292, 312, 348, 351, 416, 442, 463, 528, 566, 644, 671, 736, 759, 794, 803, 824, 850, 885, 895, 956, 960, 974, 986, 990, 1002, 1033, 1072, 1142, 1150, 1162, 1184, 1222, 1227, 1234, 1240, 1258, 1274, 1294, 1317, 1343, 1350, 1360, 1384, 1392, 1455, 1474, 1479, 1501, 1501, 1520, 1532, 1609, 3002, 3007, 3021, 3055, 3066, 3093, 3113, 3114, 3127, 3151, 3159, 3559
Zero-point energy: 550.6 kJ/mol
Entropy at 298.15 K (vibrations below 60 cm^-1 counted as 60): 509.1 J/(mol K)
Rotational constants (GHz): 1.062, 0.342, 0.293